Computed reaction energies (isolated molecules, 298.15 K, machine-learned potential, ±0.4 kcal/mol):

reaction,type,heat of reaction (kcal/mol),Gibbs energy of reaction (kcal/mol)
BC + CCF -> BCCF + C,reverse of the exchange of groups with methane,-0.9,0.4